Bond strengths of CSC(O)C(=O)OCCl, calculated (isolated molecules, 298.15 K, from a machine-learned potential, ±0.5 kcal/mol):

| bond | radicals formed | bond dissociation enthalpy (kcal/mol) |
| --- | --- | --- |
| C-S | methyl radical ([CH3]) + O=C(OCCl)C(O)[S] | 76.4 |
| C-S | C[S] + O=C([CH]O)OCCl | 57.8 |
| C-O | CS[CH]C(=O)OCCl + hydroxyl radical ([OH]) | 80.9 |
| C-C | CS[CH]O + O=[C]OCCl | 86.5 |
| C-O | CSC(O)[C]=O + [O]CCl | 97.5 |
| C-O | CSC(O)C([O])=O + [CH2]Cl | 83.0 |
| C-Cl | [CH2]OC(=O)C(O)SC + chlorine atom ([Cl]) | 82.7 |
| C-H | [CH2]SC(O)C(=O)OCCl + hydrogen atom ([H]) | 95.7 |
| C-H | CS[C](O)C(=O)OCCl + hydrogen atom ([H]) | 84.4 |
| O-H | CSC([O])C(=O)OCCl + hydrogen atom ([H]) | 105.3 |
| C-H | CSC(O)C(=O)O[CH]Cl + hydrogen atom ([H]) | 99.4 |